## Isomers, computed (gas phase, 298.15 K)

### C10H16BBrFNO4 (±0.012 eV)

| isomer | enthalpy above the lowest of these (eV) |
| --- | --- |
| COCC[C@@]1(Br)C[C@H](O)[C@@H](F)[C@@H](C#N)[C@H]1B(O)O | 0.000 |
| COCC[C@@]1(Br)C[C@@H](O)[C@@H](F)[C@@H](C#N)[C@H]1B(O)O | 0.055 |
| COCC[C@@]1(Br)C[C@@H](O)[C@H](F)[C@@H](C#N)[C@@H]1B(O)O | 0.199 |
| COCC[C@@]1(Br)C[C@@H](O)[C@H](F)[C@H](C#N)[C@H]1B(O)O | 0.253 |

### C14H20N4O5 (±0.04 eV)

| isomer | enthalpy above the lowest of these (eV) |
| --- | --- |
| COC(=O)[C@@H](O[C@@H]1CCC[C@@]1(NN)C(=O)O)c1cnc(C)cn1 | 0.000 |
| C[C@@]1(C(=O)NCOc2ncnc(CCO)c2/C=N\O)CCCO1 | 0.711 |
| COc1c(CN)c(O)cc(C(=O)N[C@@H]2CC[C@@H]2C(N)=O)c1NO | 0.716 |
| CN(C)COc1cnncc1C(=O)N(C(=O)O)[C@@H]1CCCOC1 | 0.760 |
| CC(=O)[C@@]1([N+](=O)[O-])CCCC[C@@H]1CC[C@@H](/C=N\O)c1ncno1 | 4.393 |
| CN(C)[C@@]1(C)C[C@@]2([N+](=O)[O-])O[C@@H](/C=N/O)[C@H](Oc3ccc[nH]3)[C@@H]12 | 5.524 |

### C8H15NS (±0.009 eV)

| isomer | enthalpy above the lowest of these (eV) |
| --- | --- |
| N[C@@]12CC[C@@H]1CCC[C@H]2S | 0.000 |
| N[C@@]12CC[C@@H]1CCC[C@@H]2S | 0.041 |
| N[C@@]12CC[C@H]1CCC[C@H]2S | 0.370 |
| N[C@@]12CC[C@H]1CCC[C@@H]2S | 0.464 |

### C8H5N5O4S (±0.03 eV)

| isomer | enthalpy above the lowest of these (eV) |
| --- | --- |
| O=C(Oc1ncncn1)[C@@]1(O)COc2nsnc21 | 0.000 |
| CC(=O)N(C(=O)c1nnon1)c1scnc1C=O | 2.092 |